Computed forces (±0.009 eV/Å), one bond to hydrogen stretched or pressed. Atoms in the order of the SMILES, hydrogens last

| molecule | bond | relaxed length (Å) | length (Å) | force on H, away from its neighbour (eV/Å) | energy above the relaxed shape (eV) |
| --- | --- | --- | --- | --- | --- |
| CC(=O)NC#CCCO | C1–H10 | 1.089 | 1.002 | 3.774 | 0.152 |
| CP(C)C[C@H](Cl)C(=O)O | C4–H17 | 1.091 | 1.004 | 3.652 | 0.145 |